Conformers (computed, gas phase, atoms numbered as in the SMILES, hydrogens last, from a machine-learned potential, ±0.1 kcal/mol):

**O=COB(O)c1ccccc1C[C@H]1CCCc2nnncc21**

conformer: shape | ΔE (kcal/mol)
1: O1-C2-O3-B4 0°; C2-O3-B4-O5 0°; O3-B4-O5-H24 1°; O3-B4-C6-C7 -7°; C10-C11-C12-C13 71°; hydrogen bond O5-H···O1 1.84 Å | 0.00
2: O1-C2-O3-B4 172°; C2-O3-B4-O5 9°; O3-B4-O5-H24 -169°; O3-B4-C6-C7 -147°; C10-C11-C12-C13 -89° | 0.25
3: O1-C2-O3-B4 17°; C2-O3-B4-O5 -153°; O3-B4-O5-H24 -171°; O3-B4-C6-C7 -130°; C10-C11-C12-C13 -79° | 3.81
4: O1-C2-O3-B4 -22°; C2-O3-B4-O5 147°; O3-B4-O5-H24 171°; O3-B4-C6-C7 -47°; C10-C11-C12-C13 102° | 4.30
5: O1-C2-O3-B4 173°; C2-O3-B4-O5 2°; O3-B4-O5-H24 -177°; O3-B4-C6-C7 -149°; C10-C11-C12-C13 -90° | 5.50

**CC(=O)CC(=O)C(=O)CP(C)C**

1: C1-C2-C4-C5 -147°; C2-C4-C5-O6 -125°; C4-C5-C7-O8 6°; C5-C7-C9-P10 91°; C7-C9-P10-C11 -57° | 0.00
2: C1-C2-C4-C5 -161°; C2-C4-C5-O6 -117°; C4-C5-C7-O8 13°; C5-C7-C9-P10 -98°; C7-C9-P10-C11 -61° | 1.54
3: C1-C2-C4-C5 150°; C2-C4-C5-O6 120°; C4-C5-C7-O8 -10°; C5-C7-C9-P10 -96°; C7-C9-P10-C11 72° | 1.97
4: C1-C2-C4-C5 172°; C2-C4-C5-O6 118°; C4-C5-C7-O8 -26°; C5-C7-C9-P10 167°; C7-C9-P10-C11 74° | 3.32